Distorted molecules, calculated positions (Å), displacements from the relaxed shape (Å), forces (kcal/mol/Å, ±0.2) and work on the way back, half of force times distance (kcal/mol). Atoms in the order of the SMILES, hydrogens last

## NCO[SiH2]CF

N1: at (0.478, 0.933, -2.496); moved by (0.070, 0.109, 0.078); force (0.3, -61.9, -12.1); work (3.8)
C2: at (-0.138, 0.149, -1.291); moved by (-0.097, 0.029, 0.134); force (205.2, -42.6, -134.9); work (19.6)
O3: at (0.794, 0.334, -0.294); moved by (0.047, -0.086, -0.035); force (-5.7, 59.3, -13.0); work (2.5)
Si4: at (0.709, -0.434, 1.033); moved by (0.020, 0.028, -0.079); force (-35.4, -97.0, 80.1); work (4.9)
C5: at (-0.963, -0.188, 1.958); moved by (-0.019, 0.032, -0.058); force (18.4, -45.4, 66.6); work (2.8)
F6: at (-1.965, -0.657, 1.128); moved by (0.021, 0.042, -0.076); force (-11.5, 7.7, -2.0); work (-0.1)
H7: at (1.458, 0.701, -2.868); moved by (0.091, 0.110, -0.080); force (-51.7, -6.0, 35.2); work (4.1)
H8: at (0.451, 1.912, -2.491); moved by (0.095, 0.091, -0.064); force (-12.7, 31.6, 15.6); work (-0.3)
H9: at (-1.093, 0.339, -1.207); moved by (-0.017, -0.051, 0.014); force (-107.2, 34.8, 26.6); work (-0.2)
H10: at (0.075, -0.947, -1.570); moved by (0.062, 0.005, 0.049); force (-28.5, 31.3, -2.1); work (0.9)
H11: at (1.716, 0.018, 1.936); moved by (-0.062, 0.011, -0.048); force (19.9, 3.5, 9.8); work (0.8)
H12: at (0.716, -2.064, 0.716); moved by (-0.106, -0.162, -0.094); force (3.5, 49.1, 10.5); work (4.7)
H13: at (-1.166, 0.765, 2.416); moved by (-0.017, -0.065, 0.188); force (-8.8, 24.6, -20.0); work (2.6)
H14: at (-1.060, -0.768, 3.030); moved by (-0.080, 0.000, 0.070); force (14.4, 11.0, -60.4); work (2.7)

Sum of the work: 48.7 kcal/mol. Energy above the relaxed shape: 50.5 kcal/mol

## FC(F)(F)c1cc(CCl)no1

F1: at (2.696, -1.558, 1.576); moved by (0.105, 0.040, 0.167); force (72.2, -119.4, -19.6); work (0.2)
C2: at (1.808, -0.762, 1.720); moved by (0.019, -0.184, 0.015); force (-39.1, 241.7, 25.2); work (22.4)
F3: at (2.519, 0.441, 2.239); moved by (-0.038, -0.003, 0.164); force (4.6, -14.1, -26.9); work (2.3)
F4: at (1.031, -0.857, 2.792); moved by (-0.004, 0.073, 0.048); force (-21.4, -51.6, -29.5); work (2.5)
C5: at (1.095, -0.062, 0.445); moved by (0.181, 0.153, -0.104); force (-409.7, -305.4, 892.2); work (106.8)
C6: at (-0.451, -0.176, 0.521); moved by (-0.023, 0.011, 0.111); force (335.6, 135.8, -327.3); work (21.3)
C7: at (-0.630, 0.284, -1.096); moved by (-0.039, 0.024, -0.165); force (47.1, -31.7, 268.3); work (23.4)
C8: at (-1.797, 0.555, -1.713); moved by (0.050, 0.072, -0.018); force (-80.9, 5.0, -51.7); work (1.4)
Cl9: at (-2.938, 1.665, -0.910); moved by (-0.038, 0.022, -0.069); force (8.4, -5.0, -1.8); work (0.2)
N10: at (0.537, 0.589, -1.373); moved by (-0.022, 0.115, 0.143); force (-0.9, 63.3, -198.5); work (10.5)
O11: at (1.334, 0.174, -0.506); moved by (-0.197, 0.005, 0.069); force (407.2, 196.7, -731.7); work (64.9)
H12: at (-1.092, -0.432, 1.019); moved by (0.088, -0.009, -0.120); force (-274.3, -111.1, 236.4); work (25.8)
H13: at (-2.154, -0.454, -1.650); moved by (0.260, -0.018, 0.150); force (-39.2, -7.7, -19.8); work (6.5)
H14: at (-1.603, 0.882, -2.714); moved by (0.015, -0.010, -0.041); force (-9.4, 3.6, -15.3); work (-0.2)

Sum of the work: 288.0 kcal/mol. Energy above the relaxed shape: 261.7 kcal/mol

## C=C(C)[C@@H](O)/C=C\F

C1: at (-0.285, 1.219, 1.730); moved by (0.191, -0.001, -0.099); force (-382.2, -93.4, 36.2); work (38.2)
C2: at (-0.519, 0.765, 0.602); moved by (0.044, 0.131, -0.034); force (-57.9, -87.0, -137.3); work (4.6)
C3: at (-1.936, 0.016, 0.086); moved by (-0.087, -0.100, 0.021); force (13.7, 285.6, 31.3); work (14.5)
C4: at (0.658, 0.615, -0.249); moved by (0.013, 0.173, -0.004); force (-62.8, -158.4, -57.2); work (14.0)
O5: at (1.761, 0.976, 0.284); moved by (0.015, -0.178, -0.019); force (105.4, 91.8, 83.3); work (8.2)
C6: at (0.883, -0.981, -0.266); moved by (-0.104, 0.036, 0.090); force (-10.8, -41.8, -175.6); work (8.1)
C7: at (1.028, -1.759, -1.552); moved by (0.076, -0.027, -0.081); force (-50.5, 125.7, 79.9); work (6.9)
F8: at (0.605, -1.202, -2.804); moved by (0.029, -0.002, -0.157); force (21.1, -17.1, 53.9); work (3.9)
H9: at (0.392, 1.578, 2.117); moved by (-0.074, -0.014, -0.084); force (281.0, 144.6, 149.4); work (17.7)
H10: at (-1.390, 1.163, 2.365); moved by (-0.032, -0.182, -0.078); force (79.0, 10.7, -22.3); work (1.4)
H11: at (-1.933, -0.899, -0.039); moved by (-0.146, 0.055, 0.097); force (19.9, -205.1, -25.7); work (8.3)
H12: at (-2.072, 0.544, -0.986); moved by (0.005, -0.063, -0.103); force (-10.4, -26.9, 58.4); work (2.2)
H13: at (-2.762, 0.251, 0.916); moved by (-0.089, -0.039, 0.163); force (38.5, -1.1, -49.8); work (5.8)
H14: at (0.538, 0.764, -1.280); moved by (0.133, -0.063, -0.040); force (-9.2, 27.5, -34.3); work (0.8)
H15: at (2.520, 0.986, -0.275); moved by (0.010, 0.015, -0.028); force (6.7, -2.8, -16.5); work (-0.2)
H16: at (1.174, -1.517, 0.583); moved by (-0.120, 0.003, 0.031); force (7.5, -11.3, 31.8); work (0.0)
H17: at (1.035, -2.792, -1.588); moved by (-0.170, -0.014, -0.031); force (11.0, -41.2, -5.5); work (0.6)

Sum of the work: 134.9 kcal/mol. Energy above the relaxed shape: 135.6 kcal/mol

## O=C(O)C[C@@H]1CCC=C[C@H]1O

O1: at (2.831, 1.074, 0.104); moved by (0.059, -0.059, -0.017); force (-93.0, 45.9, -51.6); work (3.7)
C2: at (1.916, 1.796, -0.484); moved by (-0.021, -0.057, -0.123); force (115.4, -89.0, 106.3); work (5.2)
O3: at (2.342, 2.857, -1.082); moved by (0.085, -0.120, -0.046); force (-346.4, -24.0, -56.1); work (12.0)
C4: at (0.437, 1.595, -0.317); moved by (-0.013, -0.063, -0.035); force (-2.5, 104.6, 7.5); work (3.4)
C5: at (-0.018, 0.308, 0.047); moved by (-0.076, 0.051, -0.109); force (81.2, -108.7, 101.5); work (11.4)
C6: at (0.415, -0.767, -0.951); moved by (0.075, 0.023, -0.035); force (-329.4, -33.9, 113.0); work (14.7)
C7: at (0.072, -2.218, -0.412); moved by (-0.024, -0.024, -0.035); force (32.9, 59.0, 85.6); work (2.6)
C8: at (-1.221, -2.282, 0.502); moved by (-0.022, -0.009, 0.125); force (67.8, -39.3, -80.5); work (5.6)
C9: at (-1.878, -1.188, 0.747); moved by (0.009, 0.008, -0.014); force (-100.4, -23.9, 58.8); work (1.0)
C10: at (-1.425, 0.135, 0.577); moved by (-0.007, -0.078, 0.039); force (20.5, 98.4, -85.9); work (5.6)
O11: at (-1.561, 0.980, 1.677); moved by (0.123, -0.041, -0.006); force (-34.0, 41.7, -37.4); work (2.8)
H12: at (3.122, 3.062, -1.052); moved by (-0.098, 0.020, -0.043); force (313.7, 57.8, 23.5); work (15.3)
H13: at (0.013, 1.848, -1.237); moved by (-0.003, -0.058, 0.016); force (-18.7, 19.2, -42.5); work (0.9)
H14: at (0.025, 2.417, 0.411); moved by (-0.042, 0.022, -0.016); force (23.1, -31.6, -26.4); work (0.6)
H15: at (0.615, 0.122, 1.019); moved by (-0.024, 0.123, -0.028); force (-18.0, -5.0, -30.2); work (-0.3)
H16: at (1.246, -0.770, -1.245); moved by (-0.121, -0.075, 0.024); force (280.6, 13.6, -96.4); work (18.6)
H17: at (-0.321, -0.588, -1.712); moved by (-0.001, 0.019, 0.058); force (-0.2, -2.0, -30.5); work (0.9)
H18: at (0.951, -2.417, 0.303); moved by (0.034, 0.068, 0.019); force (-23.8, -4.7, -22.4); work (0.8)
H19: at (0.123, -2.927, -1.183); moved by (0.034, -0.007, 0.008); force (-8.4, -24.1, -21.0); work (0.1)
H20: at (-1.502, -3.325, 0.562); moved by (0.085, -0.067, -0.045); force (-17.9, 6.2, 16.4); work (1.3)
H21: at (-2.940, -1.206, 1.232); moved by (-0.109, 0.095, -0.049); force (45.7, -5.8, -16.1); work (2.4)
H22: at (-1.980, 0.673, -0.277); moved by (0.029, -0.004, -0.020); force (-7.0, -18.1, 28.9); work (0.4)
H23: at (-1.340, 0.553, 2.451); moved by (-0.054, -0.032, 0.010); force (18.8, -36.3, 55.2); work (-0.3)

Sum of the work: 108.6 kcal/mol. Energy above the relaxed shape: 102.3 kcal/mol

## CP(C)[C@@H]1CC[C@H](O)C1=O

C1: at (-2.128, 1.379, -1.108); moved by (0.000, 0.000, 0.000); force (0.1, -0.6, 1.4); work (0.0)
P2: at (-0.520, 0.521, -1.350); moved by (0.000, 0.000, 0.000); force (0.1, 0.2, -4.3); work (0.0)
C3: at (-1.130, -0.949, -2.257); moved by (0.000, 0.000, 0.000); force (0.7, 0.0, -0.4); work (0.0)
C4: at (-0.350, -0.194, 0.366); moved by (0.000, 0.000, 0.000); force (6.5, -14.6, -2.5); work (0.0)
C5: at (0.067, 0.901, 1.370); moved by (0.000, 0.000, 0.000); force (2.5, -0.2, 1.9); work (0.0)
C6: at (1.602, 0.839, 1.391); moved by (0.000, 0.000, 0.000); force (-2.8, 1.3, -2.0); work (0.0)
C7: at (1.863, -0.656, 1.372); moved by (0.000, 0.000, 0.000); force (0.1, -15.0, -13.3); work (0.0)
O8: at (3.156, -1.040, 1.005); moved by (0.000, 0.000, 0.000); force (1.0, 1.5, 2.1); work (0.0)
C9: at (0.809, -1.167, 0.404); moved by (0.000, 0.000, 0.000); force (14.7, -136.9, -91.0); work (0.0)
O10: at (0.987, -2.373, -0.385); moved by (0.030, -0.202, -0.132); force (-21.2, 166.1, 109.7); work (24.3)
H11: at (-2.018, 2.225, -0.433); moved by (0.000, 0.000, 0.000); force (0.0, 0.3, 0.0); work (0.0)
H12: at (-2.889, 0.702, -0.718); moved by (0.000, 0.000, 0.000); force (-0.3, 0.2, 0.0); work (0.0)
H13: at (-2.461, 1.764, -2.072); moved by (0.000, 0.000, 0.000); force (0.2, -0.1, -0.2); work (0.0)
H14: at (-0.332, -1.681, -2.353); moved by (0.000, 0.000, 0.000); force (-0.1, 0.2, 0.8); work (0.0)
H15: at (-1.440, -0.633, -3.253); moved by (0.000, 0.000, 0.000); force (-0.2, 0.5, 0.2); work (0.0)
H16: at (-1.978, -1.412, -1.751); moved by (0.000, 0.000, 0.000); force (-0.1, 0.0, 0.1); work (0.0)
H17: at (-1.283, -0.702, 0.621); moved by (0.000, 0.000, 0.000); force (0.0, -0.1, -1.0); work (0.0)
H18: at (-0.332, 0.673, 2.359); moved by (0.000, 0.000, 0.000); force (0.1, -0.3, -0.2); work (0.0)
H19: at (-0.297, 1.889, 1.094); moved by (0.000, 0.000, 0.000); force (-0.3, -0.4, -0.9); work (0.0)
H20: at (2.038, 1.338, 2.253); moved by (0.000, 0.000, 0.000); force (0.4, -1.0, 0.3); work (0.0)
H21: at (2.014, 1.281, 0.482); moved by (0.000, 0.000, 0.000); force (0.1, -0.2, 0.2); work (0.0)
H22: at (1.595, -1.070, 2.357); moved by (0.000, 0.000, 0.000); force (-0.9, -0.5, -0.3); work (0.0)
H23: at (3.058, -1.838, 0.471); moved by (0.000, 0.000, 0.000); force (-0.7, -0.3, -0.6); work (0.0)

Sum of the work: 24.3 kcal/mol. Energy above the relaxed shape: 31.7 kcal/mol

## C[S@@](=O)[C@@H](N)COC(F)(F)F

C1: at (-0.478, 1.880, -0.693); moved by (0.040, -0.053, 0.058); force (-22.5, 56.0, -67.6); work (3.9)
S2: at (1.324, 1.572, -0.554); moved by (0.085, -0.081, -0.010); force (-31.3, 69.1, 43.1); work (4.3)
O3: at (1.834, 2.730, 0.429); moved by (0.123, 0.022, 0.037); force (-25.7, -71.3, -47.5); work (3.2)
C4: at (1.116, 0.084, 0.612); moved by (-0.101, -0.059, 0.069); force (154.2, -28.0, -149.0); work (12.1)
N5: at (0.644, 0.303, 1.767); moved by (-0.017, -0.076, -0.070); force (-36.0, 88.2, 180.2); work (9.4)
C6: at (0.762, -1.226, -0.027); moved by (0.116, -0.138, 0.090); force (-66.0, 92.4, -113.7); work (15.3)
O7: at (-0.834, -0.947, -0.132); moved by (-0.047, 0.032, -0.036); force (51.0, -71.0, 24.4); work (2.8)
C8: at (-1.404, -2.070, -0.635); moved by (0.042, -0.027, -0.059); force (-77.7, 10.4, 109.5); work (5.0)
F9: at (-2.779, -1.866, -0.482); moved by (-0.040, -0.063, -0.002); force (42.8, -6.3, -22.1); work (0.6)
F10: at (-1.071, -2.202, -1.840); moved by (0.084, 0.078, 0.019); force (5.7, -36.5, -57.8); work (1.7)
F11: at (-1.256, -3.308, 0.120); moved by (-0.086, -0.145, 0.025); force (16.8, 62.9, -44.6); work (5.8)
H12: at (-1.019, 1.970, 0.235); moved by (-0.013, 0.024, 0.014); force (4.0, -15.5, 12.0); work (0.1)
H13: at (-0.991, 1.263, -1.478); moved by (-0.045, 0.094, -0.082); force (16.3, -4.2, 27.3); work (1.7)
H14: at (-0.714, 2.922, -1.170); moved by (-0.116, 0.009, 0.044); force (28.1, -32.2, 19.9); work (1.3)
H15: at (2.259, 0.082, 0.664); moved by (-0.034, 0.101, 0.021); force (-20.9, -15.3, 9.0); work (0.3)
H16: at (1.025, 1.216, 2.177); moved by (0.011, -0.042, -0.021); force (0.1, -39.7, -14.4); work (-1.0)
H17: at (-0.317, 0.499, 1.830); moved by (0.031, 0.077, 0.028); force (-39.5, -11.7, -5.8); work (1.1)
H18: at (0.985, -1.168, -1.295); moved by (-0.008, 0.008, -0.148); force (3.0, -18.8, 93.3); work (7.0)
H19: at (1.016, -2.031, 0.605); moved by (0.074, -0.062, 0.154); force (-2.3, -28.5, 3.9); work (-1.1)

Sum of the work: 73.8 kcal/mol. Energy above the relaxed shape: 76.2 kcal/mol